# Geometry and vibrations of C[S@@](=O)/C=N\OC(=O)CC1CC1, C7H11NO3S, calculated (gas phase, Å, at the energy minimum)

23
C7H11NO3S
H -1.5728 -2.3671 1.4740
H -1.5506 2.6149 -1.6813
H -0.1765 -3.6653 3.0860
O 1.5099 4.1486 -2.6511
C 1.1195 2.4357 -0.7295
H -0.2425 -0.1551 1.6906
H 1.2686 -2.6431 2.6666
S 0.6996 2.9371 -2.4109
H 1.0851 -3.3520 0.2675
N 0.7476 1.3842 -0.1192
H -1.3820 3.8754 -2.9390
C -0.6069 -0.5144 -0.3618
C 0.3332 -3.0745 2.3412
H 1.0802 -0.9173 0.8639
O -0.1757 0.6808 -0.9171
C -0.0068 -0.9266 0.9553
H -0.3621 -4.3770 0.6730
H -0.9222 4.2508 -1.2557
H 1.8374 3.0822 -0.2371
C -0.9741 3.4741 -2.0146
C -0.5005 -2.2787 1.3796
O -1.4316 -1.1122 -0.9819
C 0.2232 -3.5006 0.9016

Harmonic vibrations (cm^-1): 24, 50, 66, 79, 94, 134, 148, 208, 212, 224, 300, 336, 348, 370, 479, 510, 547, 551, 641, 685, 777, 792, 818, 858, 859, 884, 911, 958, 960, 978, 988, 1021, 1055, 1079, 1113, 1134, 1145, 1170, 1201, 1233, 1254, 1272, 1328, 1352, 1439, 1451, 1460, 1472, 1477, 1523, 1643, 1849, 3053, 3057, 3096, 3144, 3149, 3161, 3170, 3176, 3184, 3232, 3245
Zero-point energy: 111.7 kcal/mol
Entropy at 298.15 K (vibrations below 60 cm^-1 counted as 60): 485.3 J/(mol K)
Rotational constants (GHz): 2.532, 0.307, 0.291